Vibrations (calculated, gas phase, harmonic)

**CN(/C=C/c1cccs1)Cc1ccc(F)cc1, C14H14FNS**

Harmonic vibrations (cm^-1): 10, 21, 32, 69, 89, 105, 147, 200, 216, 256, 267, 305, 343, 353, 401, 422, 424, 458, 496, 500, 514, 573, 589, 637, 647, 691, 711, 726, 768, 774, 798, 831, 838, 843, 861, 867, 894, 907, 952, 957, 978, 984, 1034, 1061, 1095, 1097, 1115, 1148, 1178, 1204, 1212, 1229, 1237, 1266, 1272, 1320, 1324, 1329, 1350, 1379, 1402, 1414, 1449, 1459, 1485, 1488, 1494, 1520, 1552, 1568, 1644, 1658, 1693, 2990, 3042, 3085, 3093, 3130, 3147, 3176, 3186, 3187, 3206, 3215, 3216, 3223, 3256
Zero-point energy: 648 kJ/mol
Entropy at 298.15 K (vibrations below 60 cm^-1 counted as 60): 527.1 J/(mol K)
Rotational constants (GHz): 0.815, 0.180, 0.163

**CN(/C=C\c1cccs1)Cc1ccc(F)cc1, C14H14FNS**

Harmonic vibrations (cm^-1): 20, 39, 43, 60, 100, 133, 153, 195, 204, 221, 278, 288, 340, 360, 404, 424, 426, 442, 511, 535, 549, 556, 603, 642, 657, 702, 709, 740, 759, 776, 805, 831, 844, 850, 856, 869, 915, 920, 942, 953, 986, 1005, 1033, 1054, 1068, 1093, 1110, 1142, 1152, 1173, 1188, 1218, 1232, 1263, 1279, 1295, 1317, 1324, 1374, 1392, 1396, 1443, 1446, 1462, 1485, 1498, 1506, 1517, 1551, 1563, 1644, 1660, 1678, 2966, 2977, 3096, 3106, 3138, 3144, 3175, 3182, 3187, 3214, 3215, 3216, 3234, 3256
Zero-point energy: 648 kJ/mol
Entropy at 298.15 K (vibrations below 60 cm^-1 counted as 60): 525.0 J/(mol K)
Rotational constants (GHz): 0.683, 0.235, 0.191

**Cc1ccc([C@@H](CN)CCO)cc1, C11H17NO**

Harmonic vibrations (cm^-1): 19, 31, 67, 74, 129, 173, 188, 192, 231, 276, 278, 343, 351, 375, 412, 442, 520, 541, 573, 651, 710, 734, 770, 806, 827, 849, 852, 891, 916, 955, 964, 982, 996, 1010, 1040, 1058, 1065, 1083, 1110, 1128, 1144, 1172, 1203, 1216, 1238, 1248, 1272, 1305, 1327, 1343, 1348, 1370, 1386, 1412, 1418, 1420, 1447, 1465, 1484, 1497, 1502, 1507, 1520, 1555, 1622, 1657, 1665, 3004, 3017, 3020, 3032, 3038, 3072, 3076, 3088, 3104, 3127, 3161, 3164, 3178, 3181, 3497, 3581, 3652
Zero-point energy: 696 kJ/mol
Entropy at 298.15 K (vibrations below 60 cm^-1 counted as 60): 483.4 J/(mol K)
Rotational constants (GHz): 1.951, 0.356, 0.347